# Conformers, computed (gas phase, atoms numbered as in the SMILES, hydrogens last, machine-learned potential, ±0.004 eV)

## CC(C)[C@@H]1CCC[C@@H]1NC(=O)c1cccc(Oc2ccccc2)c1

| conformer | shape | energy above the lowest (eV) |
| --- | --- | --- |
| 1 | C1-C2-C4-C5 -62°; C7-C8-N9-C10 83°; C8-N9-C10-O11 -8°; N9-C10-C12-C13 150°; C15-C16-O17-C18 178° | 0.000 |
| 2 | C1-C2-C4-C5 177°; C7-C8-N9-C10 123°; C8-N9-C10-O11 -1°; N9-C10-C12-C13 23°; C15-C16-O17-C18 153° | 0.038 |
| 3 | C1-C2-C4-C5 176°; C7-C8-N9-C10 80°; C8-N9-C10-O11 -1°; N9-C10-C12-C13 26°; C15-C16-O17-C18 155° | 0.043 |
| 4 | C1-C2-C4-C5 175°; C7-C8-N9-C10 80°; C8-N9-C10-O11 2°; N9-C10-C12-C13 157°; C15-C16-O17-C18 76° | 0.052 |
| 5 | C1-C2-C4-C5 -66°; C7-C8-N9-C10 161°; C8-N9-C10-O11 1°; N9-C10-C12-C13 154°; C15-C16-O17-C18 -8° | 0.133 |

## CC(C)[C@@H]1CCC[C@H]1NC(=O)c1cccc(Oc2ccccc2)c1

| conformer | shape | energy above the lowest (eV) |
| --- | --- | --- |
| 1 | C1-C2-C4-C5 179°; C7-C8-N9-C10 -110°; C8-N9-C10-O11 1°; N9-C10-C12-C13 26°; C15-C16-O17-C18 147° | 0.000 |
| 2 | C1-C2-C4-C5 -162°; C7-C8-N9-C10 -83°; C8-N9-C10-O11 0°; N9-C10-C12-C13 -157°; C15-C16-O17-C18 -168° | 0.007 |
| 3 | C1-C2-C4-C5 171°; C7-C8-N9-C10 -91°; C8-N9-C10-O11 3°; N9-C10-C12-C13 -23°; C15-C16-O17-C18 -154° | 0.009 |
| 4 | C1-C2-C4-C5 -177°; C7-C8-N9-C10 -118°; C8-N9-C10-O11 -1°; N9-C10-C12-C13 23°; C15-C16-O17-C18 150° | 0.016 |
| 5 | C1-C2-C4-C5 -177°; C7-C8-N9-C10 -117°; C8-N9-C10-O11 -1°; N9-C10-C12-C13 25°; C15-C16-O17-C18 -18° | 0.033 |

## O=C1[C@@H](Cc2ccccc2)CC[C@H]1C1CC1

| conformer | shape | energy above the lowest (eV) |
| --- | --- | --- |
| 1 | C2-C3-C4-C5 63°; C3-C4-C5-C6 94°; C12-C13-C14-C15 -166° | 0.000 |
| 2 | C2-C3-C4-C5 64°; C3-C4-C5-C6 95°; C12-C13-C14-C15 -155° | 0.030 |
| 3 | C2-C3-C4-C5 65°; C3-C4-C5-C6 94°; C12-C13-C14-C15 34° | 0.036 |
| 4 | C2-C3-C4-C5 68°; C3-C4-C5-C6 94°; C12-C13-C14-C15 21° | 0.037 |
| 5 | C2-C3-C4-C5 -175°; C3-C4-C5-C6 79°; C12-C13-C14-C15 -92° | 0.069 |

## O=C(CC(=O)[C@@H]1CO1)c1ccc(F)cc1

| conformer | shape | energy above the lowest (eV) |
| --- | --- | --- |
| 1 | O1-C2-C3-C4 93°; C2-C3-C4-O5 80°; C3-C4-C6-C7 39°; O1-C2-C9-C10 10° | 0.000 |
| 2 | O1-C2-C3-C4 -9°; C2-C3-C4-O5 107°; C3-C4-C6-C7 73°; O1-C2-C9-C10 -175° | 0.061 |
| 3 | O1-C2-C3-C4 11°; C2-C3-C4-O5 -108°; C3-C4-C6-C7 62°; O1-C2-C9-C10 175° | 0.061 |
| 4 | O1-C2-C3-C4 -107°; C2-C3-C4-O5 9°; C3-C4-C6-C7 55°; O1-C2-C9-C10 0° | 0.103 |

## CON(C)[C@@]1(OC#N)SC1(Cl)Cl

| conformer | shape | energy above the lowest (eV) |
| --- | --- | --- |
| 1 | C1-O2-N3-C4 119°; O2-N3-C5-O6 -65°; N3-C5-O6-C7 97° | 0.000 |
| 2 | C1-O2-N3-C4 -99°; O2-N3-C5-O6 55°; N3-C5-O6-C7 98° | 0.025 |
| 3 | C1-O2-N3-C4 110°; O2-N3-C5-O6 77°; N3-C5-O6-C7 61° | 0.064 |
| 4 | C1-O2-N3-C4 -105°; O2-N3-C5-O6 56°; N3-C5-O6-C7 -80° | 0.081 |
| 5 | C1-O2-N3-C4 -126°; O2-N3-C5-O6 -167°; N3-C5-O6-C7 68° | 0.110 |

## CC(C)c1ncccc1Cc1ncc(S(C)(=O)=O)nn1

| conformer | shape | energy above the lowest (eV) |
| --- | --- | --- |
| 1 | C1-C2-C4-N5 51°; C8-C9-C10-C11 109°; C9-C10-C11-N12 -57°; C13-C14-S15-C16 140° | 0.000 |
| 2 | C1-C2-C4-N5 82°; C8-C9-C10-C11 91°; C9-C10-C11-N12 -72°; C13-C14-S15-C16 138° | 0.022 |
| 3 | C1-C2-C4-N5 58°; C8-C9-C10-C11 99°; C9-C10-C11-N12 106°; C13-C14-S15-C16 -144° | 0.032 |
| 4 | C1-C2-C4-N5 62°; C8-C9-C10-C11 90°; C9-C10-C11-N12 88°; C13-C14-S15-C16 -138° | 0.032 |
| 5 | C1-C2-C4-N5 62°; C8-C9-C10-C11 90°; C9-C10-C11-N12 91°; C13-C14-S15-C16 136° | 0.037 |